Reaction energies, calculated (gas phase, 298.15 K, from a machine-learned potential, ±0.5 kcal/mol)

reaction,reaction enthalpy (kcal/mol),Gibbs energy of reaction (kcal/mol)
C=CC1CC1C#N + C ⇌ C#N + C=CC1CC1C,9.7,9.3
C=CC1CC1C#N + C ⇌ C=C + CC1CC1C#N,4.5,3.8
C=CC1CC1C#N + [H][H] ⇌ C=CCCCC#N,-35.5,-27.6
C=CC1CC1C#N + Cl ⇌ N#CC1CC1CCCl,-15.8,-5.0
C=CC1CC1C#N + BrBr ⇌ N#CC1CC1C(Br)CBr,-28.7,-17.4
C=CC1CC1C#N + Br ⇌ N#CC1CC1CCBr,-18.0,-7.0
C=CC1CC1C#N + O ⇌ C=CC1CC1C(N)=O,-20.5,-9.8
C=CC1CC1C#N + Cl ⇌ CC(Cl)C1CC1C#N,-17.2,-6.3